**Computed conformers of C=CCCBOC (gas phase, atoms numbered as in the SMILES, hydrogens last, from a machine-learned potential, ±0.1 kcal/mol)**

conformer: shape | energy above the lowest (kcal/mol)
1: C1-C2-C3-C4 -117°; C2-C3-C4-B5 -68°; C3-C4-B5-O6 -8°; C4-B5-O6-C7 -178° | 0.00
2: C1-C2-C3-C4 119°; C2-C3-C4-B5 176°; C3-C4-B5-O6 136°; C4-B5-O6-C7 179° | 0.73
3: C1-C2-C3-C4 -119°; C2-C3-C4-B5 -64°; C3-C4-B5-O6 147°; C4-B5-O6-C7 177° | 0.81